**Geometry and vibrations of NC(=O)Cc1nn[nH]c1S(=O)(=O)c1nnns1, C5H5N7O3S2 (calculated, gas phase, Å, at the energy minimum)**

Frequencies (harmonic, cm-1): 23, 42, 47, 57, 82, 105, 136, 158, 172, 227, 247, 257, 320, 326, 352, 378, 384, 472, 505, 549, 573, 596, 623, 624, 648, 659, 670, 703, 728, 743, 826, 872, 926, 950, 1016, 1030, 1099, 1116, 1133, 1163, 1196, 1211, 1228, 1249, 1284, 1323, 1364, 1408, 1418, 1424, 1459, 1507, 1598, 1634, 1763, 3063, 3125, 3611, 3630, 3751
Zero-point energy: 358 kJ/mol
Entropy at 298.15 K (vibrations below 60 cm^-1 counted as 60): 529.8 J/(mol K)
Rotational constants (GHz): 0.549, 0.380, 0.298

22
C5H5N7O3S2
O -0.216 1.610 0.010
N -0.951 -0.456 -2.653
N -0.592 1.414 -3.812
C -0.196 -0.841 1.371
S 1.144 -1.177 -1.129
C 0.033 1.626 1.201
C 0.251 -0.143 -2.252
C 0.427 0.368 1.962
O 2.236 -0.408 -0.633
C 0.020 -1.453 0.157
N -1.175 -1.531 2.009
H 0.138 0.430 3.010
O 1.332 -2.429 -1.786
N -1.406 0.461 -3.541
H 0.181 2.751 2.924
H 1.515 0.300 1.906
H -0.201 3.624 1.479
N 0.032 2.761 1.934
N -1.567 -2.526 1.252
S 0.835 1.271 -2.955
H -0.988 -3.167 -0.592
N -0.852 -2.485 0.137